Bonds broken and formed, calculated (gas phase, 298.15 K, bond dissociation enthalpies in kcal/mol, machine-learned potential, ±0.5 kcal/mol)

O=C(O)c1cc(C2CC2)n[nH]1 + CCl (chloromethane) → COC(=O)c1cc(C2CC2)n[nH]1 + Cl (hydrogen chloride); broken O-H in O=C(O)c1cc(C2CC2)n[nH]1 111.8, C-Cl in CCl (chloromethane) 83.6; formed O-C in COC(=O)c1cc(C2CC2)n[nH]1 90.1, H-Cl in Cl (hydrogen chloride) 103.0; ΔH 195.4 - 193.1 = 2.3 kcal/mol

O=C(OCC1CC1)C(O)S + N (ammonia) → NC(=O)C(O)S + OCC1CC1 (hydroxymethylcyclopropane); broken C-O in O=C(OCC1CC1)C(O)S 101.7, N-H in N (ammonia) 107.2; formed C-N in NC(=O)C(O)S 102.7, O-H in OCC1CC1 (hydroxymethylcyclopropane) 105.0; ΔH 208.9 - 207.7 = 1.2 kcal/mol

CC(=O)Oc1ccc(N)nn1 + Br (hydrogen bromide) → CC(=O)Br + Nc1ccc(O)nn1; broken C-O in CC(=O)Oc1ccc(N)nn1 75.6, Br-H in Br (hydrogen bromide) 87.2; formed C-Br in CC(=O)Br 69.3, O-H in Nc1ccc(O)nn1 91.4; ΔH 162.8 - 160.7 = 2.1 kcal/mol

COC(=O)CCCCC(=O)OC + Br (hydrogen bromide) → COC(=O)CCC(Br)CC(=O)OC + [H][H] (hydrogen); broken C-H in COC(=O)CCCCC(=O)OC 100.0, Br-H in Br (hydrogen bromide) 87.2; formed C-Br in COC(=O)CCC(Br)CC(=O)OC 71.5, H-H in [H][H] (hydrogen) 104.1; ΔH 187.2 - 175.6 = 11.6 kcal/mol

O=C(OCF)OCF + CCl (chloromethane) → CF (fluoromethane) + O=C(OCF)OCCl; broken F-C in O=C(OCF)OCF 115.2, C-Cl in CCl (chloromethane) 83.6; formed F-C in CF (fluoromethane) 110.3, C-Cl in O=C(OCF)OCCl 82.7; ΔH 198.8 - 193.0 = 5.8 kcal/mol

COC(=O)C1CC(N)CO1 + C (methane) → CC (ethane) + NC1COC(C(=O)O)C1; broken C-O in COC(=O)C1CC(N)CO1 87.7, C-H in C (methane) 104.7; formed C-C in CC (ethane) 90.0, O-H in NC1COC(C(=O)O)C1 111.3; ΔH 192.4 - 201.3 = -8.9 kcal/mol